**Electron affinities of radicals, calculated (gas phase, 298.15 K, from a machine-learned potential, ±3 kJ/mol)**

{"radical": "CC(C)c1nc2ccc(C([NH])=O)cc2[nH]1", "anion": "CC(C)c1nc2ccc(C([NH-])=O)cc2[nH]1", "electron_affinity_kj_per_mol": 289.1}
{"radical": "CC(C)C1=Nc2ccc(C(N)=O)cc2[N]1", "anion": "CC(C)c1nc2ccc(C(N)=O)cc2[n-]1", "electron_affinity_kj_per_mol": 332.4}